Computed bonds broken and formed (gas phase, 298.15 K, bond dissociation enthalpies in kcal/mol, ±0.5 kcal/mol)

SC1CCCCCN1 + Cl → SC1NCCCCC1Cl + [H][H]
Broken: C-H in SC1CCCCCN1 94.7, Cl-H in Cl 103.0
Formed: C-Cl in SC1NCCCCC1Cl 80.9, H-H in [H][H] 104.1
ΔH = 197.7 - 185.0 = 12.7 kcal/mol